Computed bond lengths and angles (gas phase, atoms numbered as in the SMILES, hydrogens last)

CN[C@@]1(NB(O)O)C[C@@H](C(C)=O)S[C@](C)(F)N1:

| bond | length (Å) |
| --- | --- |
| C1-N2 | 1.460 |
| N2-C3 | 1.452 |
| C3-N4 | 1.458 |
| N4-B5 | 1.412 |
| B5-O6 | 1.376 |
| B5-O7 | 1.374 |
| C3-C8 | 1.533 |
| C8-C9 | 1.522 |
| C9-C10 | 1.524 |
| C10-C11 | 1.506 |
| C10=O12 | 1.210 |
| C9-S13 | 1.820 |
| S13-C14 | 1.825 |
| C14-C15 | 1.511 |
| C14-F16 | 1.400 |
| C14-N17 | 1.424 |
| N17-C3 | 1.464 |
| C1-H18 | 1.093 |
| C1-H19 | 1.087 |
| C1-H20 | 1.087 |
| N2-H21 | 1.012 |
| N4-H22 | 1.005 |
| O6-H23 | 0.958 |
| O7-H24 | 0.956 |
| C8-H25 | 1.090 |
| C8-H26 | 1.092 |
| C9-H27 | 1.088 |
| C11-H28 | 1.089 |
| C11-H29 | 1.091 |
| C11-H30 | 1.085 |
| C15-H31 | 1.087 |
| C15-H32 | 1.088 |
| C15-H33 | 1.088 |
| N17-H34 | 1.011 |

| angle | value (degrees) |
| --- | --- |
| C1-N2-C3 | 115.2 |
| N2-C3-N4 | 114.7 |
| N2-C3-C8 | 106.8 |
| N2-C3-N17 | 104.9 |
| N4-C3-C8 | 110.5 |
| N4-C3-N17 | 107.3 |
| C8-C3-N17 | 112.6 |
| C3-N4-B5 | 125.7 |
| N4-B5-O6 | 118.9 |
| N4-B5-O7 | 123.7 |
| O6-B5-O7 | 117.3 |
| C3-C8-C9 | 112.3 |
| C8-C9-C10 | 111.8 |
| C8-C9-S13 | 111.0 |

O=C(CCc1ccccc1)/N=C/C1CC1:

| bond | length (Å) |
| --- | --- |
| O1=C2 | 1.210 |
| C2-C3 | 1.514 |
| C3-C4 | 1.535 |
| C4-C5 | 1.506 |
| C5:C6 | 1.396 |
| C6:C7 | 1.390 |
| C7:C8 | 1.392 |
| C8:C9 | 1.390 |
| C9:C10 | 1.392 |
| C2-N11 | 1.403 |
| N11=C12 | 1.273 |
| C12-C13 | 1.462 |
| C13-C14 | 1.515 |
| C14-C15 | 1.490 |
| C10:C5 | 1.394 |
| C15-C13 | 1.512 |
| C3-H16 | 1.089 |
| C3-H17 | 1.090 |
| C4-H18 | 1.091 |
| C4-H19 | 1.089 |
| C6-H20 | 1.083 |
| C7-H21 | 1.081 |
| C8-H22 | 1.081 |
| C9-H23 | 1.081 |
| C10-H24 | 1.082 |
| C12-H25 | 1.096 |
| C13-H26 | 1.079 |
| C14-H27 | 1.079 |
| C14-H28 | 1.080 |
| C15-H29 | 1.080 |
| C15-H30 | 1.078 |

| angle | value (degrees) |
| --- | --- |
| O1-C2-C3 | 122.5 |
| O1-C2-N11 | 123.0 |
| C3-C2-N11 | 114.5 |
| C2-C3-C4 | 109.2 |
| C3-C4-C5 | 111.3 |
| C4-C5-C6 | 120.7 |
| C4-C5-C10 | 120.7 |
| C6-C5-C10 | 118.6 |
| C5-C6-C7 | 120.8 |
| C6-C7-C8 | 120.1 |
| C7-C8-C9 | 119.6 |
| C8-C9-C10 | 120.1 |
| C9-C10-C5 | 120.8 |
| C2-N11-C12 | 117.8 |

O=C(CCc1ccccc1)/N=C\C1CC1:

| bond | length (Å) |
| --- | --- |
| O1=C2 | 1.210 |
| C2-C3 | 1.515 |
| C3-C4 | 1.528 |
| C4-C5 | 1.506 |
| C5:C6 | 1.396 |
| C6:C7 | 1.390 |
| C7:C8 | 1.392 |
| C8:C9 | 1.391 |
| C9:C10 | 1.392 |
| C2-N11 | 1.399 |
| N11=C12 | 1.272 |
| C12-C13 | 1.468 |
| C13-C14 | 1.515 |
| C14-C15 | 1.489 |
| C10:C5 | 1.394 |
| C15-C13 | 1.512 |
| C3-H16 | 1.090 |
| C3-H17 | 1.092 |
| C4-H18 | 1.091 |
| C4-H19 | 1.089 |
| C6-H20 | 1.083 |
| C7-H21 | 1.081 |
| C8-H22 | 1.081 |
| C9-H23 | 1.081 |
| C10-H24 | 1.081 |
| C12-H25 | 1.091 |
| C13-H26 | 1.081 |
| C14-H27 | 1.080 |
| C14-H28 | 1.079 |
| C15-H29 | 1.080 |
| C15-H30 | 1.079 |

| angle | value (degrees) |
| --- | --- |
| O1-C2-C3 | 122.9 |
| O1-C2-N11 | 122.6 |
| C3-C2-N11 | 114.3 |
| C2-C3-C4 | 111.5 |
| C3-C4-C5 | 111.3 |
| C4-C5-C6 | 120.3 |
| C4-C5-C10 | 121.0 |
| C6-C5-C10 | 118.6 |
| C5-C6-C7 | 120.9 |
| C6-C7-C8 | 120.0 |
| C7-C8-C9 | 119.6 |
| C8-C9-C10 | 120.2 |
| C9-C10-C5 | 120.7 |
| C2-N11-C12 | 120.9 |

FC(F)(F)O[C@@H]1CC[C@@H]2CCC[C@@H]2S1:

| bond | length (Å) |
| --- | --- |
| F1-C2 | 1.319 |
| C2-F3 | 1.335 |
| C2-F4 | 1.342 |
| C2-O5 | 1.338 |
| O5-C6 | 1.438 |
| C6-C7 | 1.510 |
| C7-C8 | 1.526 |
| C8-C9 | 1.524 |
| C9-C10 | 1.536 |
| C10-C11 | 1.546 |
| C11-C12 | 1.541 |
| C12-C13 | 1.528 |
| C13-S14 | 1.819 |
| S14-C6 | 1.811 |
| C13-C9 | 1.529 |
| C6-H15 | 1.091 |
| C7-H16 | 1.090 |
| C7-H17 | 1.092 |
| C8-H18 | 1.091 |
| C8-H19 | 1.094 |
| C9-H20 | 1.096 |
| C10-H21 | 1.089 |
| C10-H22 | 1.089 |
| C11-H23 | 1.088 |
| C11-H24 | 1.088 |
| C12-H25 | 1.091 |
| C12-H26 | 1.089 |
| C13-H27 | 1.091 |

| angle | value (degrees) |
| --- | --- |
| F1-C2-F3 | 108.6 |
| F1-C2-F4 | 108.3 |
| F1-C2-O5 | 108.3 |
| F3-C2-F4 | 106.4 |
| F3-C2-O5 | 112.9 |
| F4-C2-O5 | 112.3 |
| C2-O5-C6 | 115.3 |
| O5-C6-C7 | 108.9 |
| O5-C6-S14 | 105.4 |
| C7-C6-S14 | 112.7 |
| C6-C7-C8 | 111.6 |
| C7-C8-C9 | 114.5 |
| C8-C9-C10 | 116.1 |
| C8-C9-C13 | 115.5 |

FC(F)(F)O[C@@H]1CC[C@@H]2CCC[C@H]2S1:

| bond | length (Å) |
| --- | --- |
| F1-C2 | 1.322 |
| C2-F3 | 1.334 |
| C2-F4 | 1.342 |
| C2-O5 | 1.337 |
| O5-C6 | 1.450 |
| C6-C7 | 1.520 |
| C7-C8 | 1.528 |
| C8-C9 | 1.516 |
| C9-C10 | 1.528 |
| C10-C11 | 1.547 |
| C11-C12 | 1.549 |
| C12-C13 | 1.524 |
| C13-S14 | 1.803 |
| S14-C6 | 1.805 |
| C13-C9 | 1.522 |
| C6-H15 | 1.089 |
| C7-H16 | 1.091 |
| C7-H17 | 1.091 |
| C8-H18 | 1.093 |
| C8-H19 | 1.091 |
| C9-H20 | 1.097 |
| C10-H21 | 1.089 |
| C10-H22 | 1.092 |
| C11-H23 | 1.088 |
| C11-H24 | 1.088 |
| C12-H25 | 1.088 |
| C12-H26 | 1.092 |
| C13-H27 | 1.094 |

| angle | value (degrees) |
| --- | --- |
| F1-C2-F3 | 108.5 |
| F1-C2-F4 | 108.1 |
| F1-C2-O5 | 108.4 |
| F3-C2-F4 | 106.3 |
| F3-C2-O5 | 113.3 |
| F4-C2-O5 | 112.1 |
| C2-O5-C6 | 115.7 |
| O5-C6-C7 | 106.6 |
| O5-C6-S14 | 111.0 |
| C7-C6-S14 | 114.2 |
| C6-C7-C8 | 113.9 |
| C7-C8-C9 | 111.2 |
| C8-C9-C10 | 117.0 |
| C8-C9-C13 | 112.5 |